**Conformers (computed, isolated molecules, atoms numbered as in the SMILES, hydrogens last, from a machine-learned potential, ±0.4 kJ/mol)**

**CS[C@@]12CC[C@](CNc3ccon3)(C(C)=O)[C@]1(C(F)(F)F)C2**

| conformer | shape | relative energy (kJ/mol) |
| --- | --- | --- |
| 1 | C1-S2-C3-C4 -60°; C5-C6-C7-N8 -55°; C6-C7-N8-C9 99°; C7-N8-C9-C10 -178°; C5-C6-C14-C15 -74°; hydrogen bond N8-H···O16 2.24 Å | 0.0 |
| 2 | C1-S2-C3-C4 -62°; C5-C6-C7-N8 57°; C6-C7-N8-C9 -107°; C7-N8-C9-C10 -169°; C5-C6-C14-C15 71° | 11.9 |
| 3 | C1-S2-C3-C4 78°; C5-C6-C7-N8 -53°; C6-C7-N8-C9 154°; C7-N8-C9-C10 -38°; C5-C6-C14-C15 -72°; hydrogen bond N8-H···O16 2.23 Å | 18.6 |
| 4 | C1-S2-C3-C4 78°; C5-C6-C7-N8 -165°; C6-C7-N8-C9 142°; C7-N8-C9-C10 167°; C5-C6-C14-C15 71° | 21.4 |
| 5 | C1-S2-C3-C4 81°; C5-C6-C7-N8 -60°; C6-C7-N8-C9 -146°; C7-N8-C9-C10 -166°; C5-C6-C14-C15 139° | 22.4 |

**CS[C@@]12CC[C@@H]1C[C@@](C)(C#N)OC2**

| conformer | shape | relative energy (kJ/mol) |
| --- | --- | --- |
| 1 | C1-S2-C3-C4 -161° | 0.0 |
| 2 | C1-S2-C3-C4 73° | 6.5 |
| 3 | C1-S2-C3-C4 -159° | 12.6 |
| 4 | C1-S2-C3-C4 68° | 15.1 |
| 5 | C1-S2-C3-C4 -167° | 16.6 |

**CS[C@@]12CC[C@@H]1C[C@](C)(C#N)OC2**

| conformer | shape | relative energy (kJ/mol) |
| --- | --- | --- |
| 1 | C1-S2-C3-C4 -179°; S2 on C3 axial; C4 on C3 axial; C5 on C6 axial; C9 on C8 equatorial; C10 on C8 axial | 0.0 |
| 2 | C1-S2-C3-C4 62°; S2 on C3 axial; C4 on C3 axial; C5 on C6 axial; C9 on C8 equatorial; C10 on C8 axial | 1.0 |
| 3 | C1-S2-C3-C4 -56°; S2 on C3 axial; C4 on C3 axial; C5 on C6 axial; C9 on C8 equatorial; C10 on C8 axial | 1.2 |
| 4 | C1-S2-C3-C4 -167° | 9.9 |
| 5 | C1-S2-C3-C4 -159° | 12.3 |